Calculated conformers (isolated molecules, atoms numbered as in the SMILES, hydrogens last, ±0.4 kJ/mol)

Nc1ccc([C@@H]2CC[C@@H]([N+](=O)[O-])C2=O)cc1

conformer  shape                                                      ΔE (kJ/mol)
1          H17-N1-C2-C3 156°; C4-C5-C6-C7 67°; C8-C9-N10-O11 50°      0.00
2          H17-N1-C2-C3 26°; C4-C5-C6-C7 174°; C8-C9-N10-O11 -139°    1.49
3          H17-N1-C2-C3 25°; C4-C5-C6-C7 133°; C8-C9-N10-O11 42°      4.01
4          H17-N1-C2-C3 -156°; C4-C5-C6-C7 130°; C8-C9-N10-O11 -140°  4.48
5          H17-N1-C2-C3 26°; C4-C5-C6-C7 70°; C8-C9-N10-O11 76°       7.41

Nc1ccc([C@@H]2CC[C@H]([N+](=O)[O-])C2=O)cc1

conformer  shape                                                     ΔE (kJ/mol)
1          H17-N1-C2-C3 27°; C4-C5-C6-C7 64°; C8-C9-N10-O11 114°     0.00
2          H17-N1-C2-C3 26°; C4-C5-C6-C7 88°; C8-C9-N10-O11 135°     2.76
3          H17-N1-C2-C3 26°; C4-C5-C6-C7 4°; C8-C9-N10-O11 134°      4.69
4          H17-N1-C2-C3 156°; C4-C5-C6-C7 13°; C8-C9-N10-O11 141°    4.92
5          H17-N1-C2-C3 157°; C4-C5-C6-C7 -177°; C8-C9-N10-O11 -46°  5.76

O/N=C(/CCl)Cc1ccc(F)cc1

conformer  shape                                                                       ΔE (kJ/mol)
1          H14-O1-N2-C3 -178°; N2-C3-C4-Cl5 -120°; N2-C3-C6-C7 -106°; C3-C6-C7-C8 72°  0.00
2          H14-O1-N2-C3 -177°; N2-C3-C4-Cl5 123°; N2-C3-C6-C7 -92°; C3-C6-C7-C8 52°    7.29
3          H14-O1-N2-C3 -178°; N2-C3-C4-Cl5 123°; N2-C3-C6-C7 -89°; C3-C6-C7-C8 -146°  7.63

O/N=C(\CCl)Cc1ccc(F)cc1

conformer  shape                                                                      ΔE (kJ/mol)
1          H14-O1-N2-C3 -178°; N2-C3-C4-Cl5 125°; N2-C3-C6-C7 118°; C3-C6-C7-C8 107°  0.00
2          H14-O1-N2-C3 -179°; N2-C3-C4-Cl5 -82°; N2-C3-C6-C7 119°; C3-C6-C7-C8 110°  6.82
3          H14-O1-N2-C3 -177°; N2-C3-C4-Cl5 120°; N2-C3-C6-C7 -58°; C3-C6-C7-C8 85°   13.32

C#C[C@@](CC#N)(c1cnno1)S(C)(=O)=O

conformer  shape                                                   ΔE (kJ/mol)
1          C2-C3-C4-C5 63°; C2-C3-C7-C8 -133°; C2-C3-S12-C13 -54°  0.00
2          C2-C3-C4-C5 -53°; C2-C3-C7-C8 17°; C2-C3-S12-C13 42°    3.48
3          C2-C3-C4-C5 63°; C2-C3-C7-C8 20°; C2-C3-S12-C13 -170°   6.76
4          C2-C3-C4-C5 -54°; C2-C3-C7-C8 106°; C2-C3-S12-C13 44°   7.02
5          C2-C3-C4-C5 172°; C2-C3-C7-C8 173°; C2-C3-S12-C13 -57°  8.98

CCC(=O)/N=C\F

conformer  shape                               ΔE (kJ/mol)
1          C1-C2-C3-O4 2°; C2-C3-N5-C6 93°     0.00
2          C1-C2-C3-O4 119°; C2-C3-N5-C6 102°  3.64
3          C1-C2-C3-O4 -110°; C2-C3-N5-C6 97°  5.20
4          C1-C2-C3-O4 -104°; C2-C3-N5-C6 99°  5.24